Bond dissociation enthalpy by substituent (calculated, isolated molecules, 298.15 K, machine-learned potential, ±0.03 eV)

substituent: molecule | product | bond dissociation enthalpy (eV)
4-pyridyl: c1cc(-c2ccc(C3CCC3)cc2)ccn1 | [c]1cc(-c2ccncc2)ccc1C1CCC1 + [H] | 4.886
difluoromethyl: FC(F)c1ccc(C2CCC2)cc1 | FC(F)c1c[c]c(C2CCC2)cc1 + [H] | 4.871
methyl: Cc1ccc(C2CCC2)cc1 | Cc1c[c]c(C2CCC2)cc1 + [H] | 4.873
carboxy: O=C(O)c1ccc(C2CCC2)cc1 | O=C(O)c1c[c]c(C2CCC2)cc1 + [H] | 4.874
trifluoromethyl: FC(F)(F)c1ccc(C2CCC2)cc1 | FC(F)(F)c1c[c]c(C2CCC2)cc1 + [H] | 4.907
H: c1ccc(C2CCC2)cc1 | [c]1ccccc1C1CCC1 + [H] | 4.856
propynyl: CC#Cc1ccc(C2CCC2)cc1 | CC#Cc1c[c]c(C2CCC2)cc1 + [H] | 4.859
silyl: [SiH3]c1ccc(C2CCC2)cc1 | [SiH3]c1c[c]c(C2CCC2)cc1 + [H] | 4.846

4-methylphenyl: CC(=O)CC(=O)N(C)Cc1ccc(C)cc1 | CC(=O)[CH]C(=O)N(C)Cc1ccc(C)cc1 + [H] | 4.077
H: CC(=O)CC(=O)N(C)C | CC(=O)[CH]C(=O)N(C)C + [H] | 4.066
methoxycarbonyl: COC(=O)CN(C)C(=O)CC(C)=O | COC(=O)CN(C)C(=O)[CH]C(C)=O + [H] | 4.104
cyclopropyl: CC(=O)CC(=O)N(C)CC1CC1 | CC(=O)[CH]C(=O)N(C)CC1CC1 + [H] | 4.069
isopropyl: CC(=O)CC(=O)N(C)CC(C)C | CC(=O)[CH]C(=O)N(C)CC(C)C + [H] | 4.064
mercapto: CC(=O)CC(=O)N(C)CS | CC(=O)[CH]C(=O)N(C)CS + [H] | 4.085
cyano: CC(=O)CC(=O)N(C)CC#N | CC(=O)[CH]C(=O)N(C)CC#N + [H] | 4.089
acetyl: CC(=O)CC(=O)N(C)CC(C)=O | CC(=O)[CH]C(=O)N(C)CC(C)=O + [H] | 4.109
amino: CC(=O)CC(=O)N(C)CN | CC(=O)[CH]C(=O)N(C)CN + [H] | 4.119
methyl: CCN(C)C(=O)CC(C)=O | CCN(C)C(=O)[CH]C(C)=O + [H] | 4.065
ethyl: CCCN(C)C(=O)CC(C)=O | CCCN(C)C(=O)[CH]C(C)=O + [H] | 4.074
bromo: CC(=O)CC(=O)N(C)CBr | CC(=O)[CH]C(=O)N(C)CBr + [H] | 4.103
fluoro: CC(=O)CC(=O)N(C)CF | CC(=O)[CH]C(=O)N(C)CF + [H] | 4.088
carbamoyl: CC(=O)CC(=O)N(C)CC(N)=O | CC(=O)[CH]C(=O)N(C)CC(N)=O + [H] | 4.037
hydroxy: CC(=O)CC(=O)N(C)CO | CC(=O)[CH]C(=O)N(C)CO + [H] | 4.025
acetoxy: CC(=O)CC(=O)N(C)COC(C)=O | CC(=O)[CH]C(=O)N(C)COC(C)=O + [H] | 4.158
formyl: CC(=O)CC(=O)N(C)CC=O | CC(=O)[CH]C(=O)N(C)CC=O + [H] | 4.112
hydroxymethyl: CC(=O)CC(=O)N(C)CCO | CC(=O)[CH]C(=O)N(C)CCO + [H] | 4.085
nitro: CC(=O)CC(=O)N(C)C[N+](=O)[O-] | CC(=O)[CH]C(=O)N(C)C[N+](=O)[O-] + [H] | 4.106
phenyl: CC(=O)CC(=O)N(C)Cc1ccccc1 | CC(=O)[CH]C(=O)N(C)Cc1ccccc1 + [H] | 4.065

ethynyl: C#CCS(=O)(=O)NCC | C#CC[S](=O)=O + CC[NH] | 3.298
trifluoromethyl: CCNS(=O)(=O)CC(F)(F)F | CC[NH] + O=[S](=O)CC(F)(F)F | 3.334
methyl: CCNS(=O)(=O)CC | CC[NH] + CC[S](=O)=O | 3.241
ethyl: CCCS(=O)(=O)NCC | CCC[S](=O)=O + CC[NH] | 3.221
tert-butyl: CCNS(=O)(=O)CC(C)(C)C | CC[NH] + CC(C)(C)C[S](=O)=O | 3.186
phenyl: CCNS(=O)(=O)Cc1ccccc1 | CC[NH] + O=[S](=O)Cc1ccccc1 | 3.281
isopropyl: CCNS(=O)(=O)CC(C)C | CC[NH] + CC(C)C[S](=O)=O | 3.181
mercapto: CCNS(=O)(=O)CS | CC[NH] + O=[S](=O)CS | 3.307
carboxy: CCNS(=O)(=O)CC(=O)O | CC[NH] + O=C(O)C[S](=O)=O | 3.375
chloro: CCNS(=O)(=O)CCl | CC[NH] + O=[S](=O)CCl | 3.347
methoxy: CCNS(=O)(=O)COC | CC[NH] + COC[S](=O)=O | 3.198
benzyl: CCNS(=O)(=O)CCc1ccccc1 | CC[NH] + O=[S](=O)CCc1ccccc1 | 3.315
nitro: CCNS(=O)(=O)C[N+](=O)[O-] | CC[NH] + O=[N+]([O-])C[S](=O)=O | 3.424
acetamido: CCNS(=O)(=O)CNC(C)=O | CC[NH] + CC(=O)NC[S](=O)=O | 3.279
cyclopropyl: CCNS(=O)(=O)CC1CC1 | CC[NH] + O=[S](=O)CC1CC1 | 3.235
aminomethyl: CCNS(=O)(=O)CCN | CC[NH] + NCC[S](=O)=O | 3.269
carbamoyl: CCNS(=O)(=O)CC(N)=O | CC[NH] + NC(=O)C[S](=O)=O | 3.326
methylthio: CCNS(=O)(=O)CSC | CC[NH] + CSC[S](=O)=O | 3.266
vinyl: C=CCS(=O)(=O)NCC | C=CC[S](=O)=O + CC[NH] | 3.255
fluoro: CCNS(=O)(=O)CF | CC[NH] + O=[S](=O)CF | 3.311